Calculated bond dissociation enthalpies (isolated molecules, 298.15 K, from a machine-learned potential, ±1.9 kJ/mol):

**C#CCC(C=C)OC=C**

bond	radicals formed	bond dissociation enthalpy (kJ/mol)
C-C	[C]#C + [CH2]C(C=C)OC=C	527.4
C-C	C#C[CH2] + C=C[CH]OC=C	261.2
C-C	C#CC[CH]OC=C + vinyl radical ([CH]=C)	411.6
C-O	C#CC[CH]C=C + C=C[O]	219.1
C-O	C#CCC([O])C=C + vinyl radical ([CH]=C)	424.6
C-H	[C]#CCC(C=C)OC=C + hydrogen atom ([H])	558.3
C-H	C#C[CH]C(C=C)OC=C + hydrogen atom ([H])	379.2
C-H	C#CC[C](C=C)OC=C + hydrogen atom ([H])	355.9
C-H	C#CCC([C]=C)OC=C + hydrogen atom ([H])	457.7
C-H	[CH]=CC(CC#C)OC=C + hydrogen atom ([H])	467.6
C-H	C#CCC(C=C)O[C]=C + hydrogen atom ([H])	457.9
C-H	[CH]=COC(C=C)CC#C + hydrogen atom ([H])	471.7

**OCc1nnns1**

bond	radicals formed	bond dissociation enthalpy (kJ/mol)
C-O	hydroxyl radical ([OH]) + [CH2]c1nnns1	346.4
C-C	[CH2]O + [c]1nnns1	434.7
O-H	[O]Cc1nnns1 + hydrogen atom ([H])	444.2
C-H	O[CH]c1nnns1 + hydrogen atom ([H])	334.1

**C=C(O)CCOC**

bond	radicals formed	bond dissociation enthalpy (kJ/mol)
C-O	C=[C]CCOC + hydroxyl radical ([OH])	466.7
C-C	C=[C]O + [CH2]COC	436.2
C-C	[CH2]C(=C)O + [CH2]OC	319.6
C-O	[CH2]CC(=C)O + methoxy radical (C[O])	368.4
C-O	C=C(O)CC[O] + methyl radical ([CH3])	355.4
C-H	[CH]=C(O)CCOC + hydrogen atom ([H])	481.2
O-H	C=C([O])CCOC + hydrogen atom ([H])	361.3
C-H	C=C(O)[CH]COC + hydrogen atom ([H])	366.8
C-H	C=C(O)C[CH]OC + hydrogen atom ([H])	401.7
C-H	[CH2]OCCC(=C)O + hydrogen atom ([H])	407.3

**FCPc1ccco1**

bond	radicals formed	bond dissociation enthalpy (kJ/mol)
C-F	fluorine atom ([F]) + [CH2]Pc1ccco1	438.1
C-P	[CH2]F + [PH]c1ccco1	269.2
C-P	FC[PH] + [c]1ccco1	391.1
C-H	F[CH]Pc1ccco1 + hydrogen atom ([H])	403.9
P-H	FC[P]c1ccco1 + hydrogen atom ([H])	318.7
C-H	FCPc1[c]cco1 + hydrogen atom ([H])	502.5
C-H	FCPc1c[c]co1 + hydrogen atom ([H])	500.8
C-H	FCPc1cc[c]o1 + hydrogen atom ([H])	498.8